**Computed deprotonation enthalpies of CCC(=O)c1ccccc1 (isolated molecules, 298.15 K, machine-learned potential, ±0.5 kcal/mol)**

ion formed	atom	deprotonation enthalpy (kcal/mol)
C[CH-]C(=O)c1ccccc1	C	362.0